## Electron affinities of radicals, calculated (gas phase, 298.15 K, ±0.02 eV)

radical	anion	electron affinity (eV)
[CH2]S(=O)(=O)c1nc2ccc(OC)cc2[nH]1	[CH2-]S(=O)(=O)c1nc2ccc(OC)cc2[nH]1	2.721
COc1ccc2c(c1)[N]C(S(C)(=O)=O)=N2	COc1ccc2nc(S(C)(=O)=O)[n-]c2c1	3.603
[CH2]C(=O)Nc1nc(S)c[nH]1	[CH2-]C(=O)Nc1nc(S)c[nH]1	2.396
CC(=O)[N]c1nc(S)c[nH]1	CC(=O)[N-]c1nc(S)c[nH]1	2.860
CC(=O)Nc1nc([S])c[nH]1	CC(=O)Nc1nc([S-])c[nH]1	1.942
CC(=O)NC1=NC(S)=C[N]1	CC(=O)Nc1nc(S)c[n-]1	2.706
[C]#CCNc1cccc(C(N)=O)c1	[C-]#CCNc1cccc(C(N)=O)c1	3.660
C#CC[N]c1cccc(C(N)=O)c1	C#CC[N-]c1cccc(C(N)=O)c1	2.168
C#CCNc1cccc(C([NH])=O)c1	C#CCNc1cccc(C([NH-])=O)c1	3.042
CC(C)(C)Cc1cccc(OS([O])(=O)=O)c1	CC(C)(C)Cc1cccc(OS(=O)(=O)[O-])c1	5.078
C=C(F)COC=CC[NH]	C=C(F)COC=CC[NH-]	1.061
COC(=O)[CH]C(N)CC(=O)OC	COC(=O)[CH-]C(N)CC(=O)OC	1.933
COC(=O)CC([NH])CC(=O)OC	COC(=O)CC([NH-])CC(=O)OC	1.333
C=CC[CH]C(=O)C=C(O)C#CC	C=CC[CH-]C(=O)C=C(O)C#CC	2.403
C=CCCC(=O)C=C([O])C#CC	C=CCCC(=O)C=C([O-])C#CC	3.081
[O]B(O)C#CCOc1ccccc1	[O-]B(O)C#CCOc1ccccc1	3.538
[C]#CCN=CC[N+](=O)[O-]	[C-]#CCN=CC[N+](=O)[O-]	3.562
[CH2]C(=O)N(C)CSC	[CH2-]C(=O)N(C)CSC	1.886
C[Si](C)(C)C([O])CCl	C[Si](C)(C)C([O-])CCl	2.080